Enthalpies of isomers of C20H28O2, calculated (isolated molecules, 298.15 K, from a machine-learned potential, ±0.3 kcal/mol)

isomer	relative enthalpy (kcal/mol)
CCOc1cccc(CC(=O)[C@H]2CCCC[C@@H]3CCC[C@H]32)c1	2.9
CCOc1cccc(CC(=O)[C@H]2CCCC[C@@H]3CCC[C@@H]32)c1	0.0
CCOc1cccc(CC(=O)[C@H]2CCCC[C@H]3CCC[C@H]32)c1	3.6
CCOc1cccc(CC(=O)[C@H]2CCCC[C@H]3CCC[C@@H]32)c1	0.3